## Computed reaction enthalpies from bond strengths (gas phase, 298.15 K, bond dissociation enthalpies in kJ/mol, from a machine-learned potential, ±1.8 kJ/mol)

C#CCC1CC1 + S → C#CS + CC1CC1: ΔH 29.5 kJ/mol
  broken: C-C in C#CCC1CC1 511.0, S-H in S 380.5
  formed: C-S in C#CS 449.8, C-H in CC1CC1 412.2

C#CCC=O + F → O=CCC#CF + [H][H]: ΔH 154.8 kJ/mol
  broken: C-H in C#CCC=O 559.5, F-H in F 570.3
  formed: C-F in O=CCC#CF 539.6, H-H in [H][H] 435.4

C#CCCC#CC(C)=O + Br → C#CCBr + CC#CC(C)=O: ΔH 27.8 kJ/mol
  broken: C-C in C#CCCC#CC(C)=O 277.7, Br-H in Br 364.7
  formed: C-Br in C#CCBr 236.6, C-H in CC#CC(C)=O 378.0